Conformers (computed, gas phase, atoms numbered as in the SMILES, hydrogens last, from a machine-learned potential, ±0.4 kJ/mol)

**O[C@@H](CF)c1ccccc1**

| conformer | shape | relative energy (kJ/mol) |
| --- | --- | --- |
| 1 | H11-O1-C2-C3 51°; O1-C2-C3-F4 -58°; O1-C2-C5-C6 -33° | 0.0 |
| 2 | H11-O1-C2-C3 -169°; O1-C2-C3-F4 -173°; O1-C2-C5-C6 141° | 7.3 |
| 3 | H11-O1-C2-C3 70°; O1-C2-C3-F4 -174°; O1-C2-C5-C6 -25° | 12.9 |

**NS(=O)(=O)[C@@]12CCNC[C@@]1(C(=O)O)OCC2**

| conformer | shape | relative energy (kJ/mol) |
| --- | --- | --- |
| 1 | H17-N1-S2-O3 170°; N1-S2-C5-C6 175°; C9-C10-C11-O12 148°; C10-C11-O13-H26 -1°; S2 on C5 axial; C16 on C5 equatorial; C11 on C10 axial; O14 on C10 equatorial; hydrogen bond O13-H···N8 1.63 Å | 0.0 |
| 2 | H17-N1-S2-O3 -24°; N1-S2-C5-C6 168°; C9-C10-C11-O12 147°; C10-C11-O13-H26 0°; S2 on C5 axial; C16 on C5 equatorial; C11 on C10 axial; O14 on C10 equatorial; hydrogen bond O13-H···N8 1.63 Å | 2.5 |
| 3 | H17-N1-S2-O3 -34°; N1-S2-C5-C6 172°; C9-C10-C11-O12 -131°; C10-C11-O13-H26 177°; S2 on C5 axial; C16 on C5 equatorial; C11 on C10 axial; O14 on C10 equatorial | 8.2 |
| 4 | H17-N1-S2-O3 103°; N1-S2-C5-C6 167°; C9-C10-C11-O12 -84°; C10-C11-O13-H26 9°; S2 on C5 axial; C16 on C5 equatorial; C11 on C10 axial; O14 on C10 equatorial; hydrogen bond O13-H···O14 1.94 Å | 10.5 |
| 5 | H17-N1-S2-O3 -1°; N1-S2-C5-C6 61°; C9-C10-C11-O12 -132°; C10-C11-O13-H26 176°; S2 on C5 axial; C16 on C5 equatorial; C11 on C10 axial; O14 on C10 equatorial | 11.9 |